## Computed isomers (isolated molecules, 298.15 K)

### C8H8FN (±0.02 eV)

isomer,enthalpy above the lowest of these (eV)
N#CC/C=C/C=C/C=C\F,1.569
Fc1ccncc1C1CC1,0.864
C=NCc1ccc(F)cc1,0.647
C/C(F)=C/c1ccncc1,0.325
Nc1ccc(/C=C\F)cc1,0.263
CC(=N)c1ccc(F)cc1,0.000

### C11H11FO2S (±0.03 eV)

isomer,enthalpy above the lowest of these (eV)
CS(=O)(=O)CC=C=Cc1ccc(F)cc1,1.459
C=C(/C=C/S(C)(=O)=O)c1ccc(F)cc1,0.993
C=C(/C=C/c1ccc(F)cc1)S(C)(=O)=O,0.976
CSC(=O)/C=C/[C@H](O)c1ccc(F)cc1,0.200
CSCC(=O)C(=O)Cc1ccc(F)cc1,0.005
CS/C=C/C(=O)OCc1ccc(F)cc1,0.000

### C6H8ClNO2 (±0.009 eV)

isomer,enthalpy above the lowest of these (eV)
O=[N+]([O-])/C(=C\CCl)C1CC1,0.042
O=[N+]([O-])/C(=C/CCl)C1CC1,0.000

### C12H16N2O2 (±0.011 eV)

isomer,enthalpy above the lowest of these (eV)
Nc1ccc([C@@H]2CC[C@H]([N+](=O)[O-])CC2)cc1,0.027
Nc1ccc([C@@H]2CC[C@@H]([N+](=O)[O-])CC2)cc1,0.000

### C7H12O4S (±0.02 eV)

isomer,enthalpy above the lowest of these (eV)
COCCC(=O)/C=C/S(C)(=O)=O,2.620
CS[C@H](CCC(=O)O)OC(C)=O,0.000

### C6H12O3S (±0.02 eV)

isomer,enthalpy above the lowest of these (eV)
CO[C@](O)(CSC)[C@@H]1CO1,1.917
CO[C@](O)(C[C@@H]1CO1)SC,1.910
C[S@](=O)CC(O)(O)C1CC1,1.557
C=CCC(O)(O)C[S@](C)=O,1.310
CCCC(=O)[C@H](O)[S@@](C)=O,1.121
COCCC(=O)[C@H](O)SC,1.102
CSC(O)(O)CCC(C)=O,0.098
CSCC(O)(O)CC(C)=O,0.000